**Geometry, calculated (isolated molecules, Å, at the energy minimum)**

15
C5H8BrN
H -0.8772 1.6072 0.4785
H 1.0699 -1.6835 0.7360
C 0.6042 -0.8253 -1.9526
Br -2.8309 2.8312 1.9381
H -0.4821 -0.8649 -2.0172
C -1.0657 0.9365 1.3122
H 0.9857 -0.3598 -2.8600
H 0.9744 -1.8496 -1.9168
N -1.9371 1.1919 2.2182
C -0.3203 -0.3072 1.4234
H -0.5587 -0.9143 2.2861
C 0.6016 -0.7245 0.5417
H 2.1315 0.0295 -0.7043
C 1.0421 -0.0431 -0.7145
H 0.6626 0.9759 -0.7688
SMILES: CC/C=C\C=N\Br